Reaction enthalpies from bond strengths, computed (gas phase, 298.15 K, bond dissociation enthalpies in kJ/mol, ±2 kJ/mol):

COC(=O)CC(=O)NCC(C)C + [H][H] -> CCC + CNC(=O)CC(=O)OC: ΔH -24.1 kJ/mol
  broken: C-C in COC(=O)CC(=O)NCC(C)C 343.5, H-H in [H][H] 435.4
  formed: C-H in CCC 411.8, C-H in CNC(=O)CC(=O)OC 391.2